Calculated positions (Å), displacements from the relaxed shape (Å), forces (eV/Å, ±0.009) and work on the way back, half of force times distance (eV), distorted molecules. Atoms in the order of the SMILES, hydrogens last

## CC#C[C@H]1C=C[C@H]([SiH3])C=C1

atom	x (Å)	y (Å)	z (Å)	dx (Å)	dy (Å)	dz (Å)	Fx (eV/Å)	Fy (eV/Å)	Fz (eV/Å)	work (eV)
C1	2.197	-3.317	-2.273	0.000	0.000	0.000	-0.001	0.001	0.016	0.000
C2	1.689	-2.113	-1.622	0.000	0.000	0.000	-0.014	0.032	0.019	0.000
C3	1.268	-1.119	-1.082	0.000	0.000	0.000	0.011	-0.022	-0.017	0.000
C4	0.739	0.081	-0.418	0.000	0.000	0.000	0.025	-0.011	-0.012	0.000
C5	-0.594	0.475	-1.005	0.000	0.000	0.000	-0.028	-0.004	-0.064	0.000
C6	-1.637	0.853	-0.265	0.000	0.000	0.000	0.028	-0.063	0.005	0.000
C7	-1.592	0.954	1.227	0.000	0.000	0.000	0.336	0.472	-0.050	0.000
Si8	-1.437	2.823	1.679	0.099	0.047	-0.043	-3.726	-1.664	1.692	0.260
C9	-0.402	0.251	1.802	0.000	0.000	0.000	-0.054	-0.028	-0.021	0.000
C10	0.647	-0.129	1.074	0.000	0.000	0.000	0.069	-0.047	0.004	0.000
H11	1.500	-3.667	-3.032	0.000	0.000	0.000	-0.011	-0.002	-0.009	0.000
H12	2.335	-4.116	-1.547	0.000	0.000	0.000	0.000	-0.004	0.001	0.000
H13	3.154	-3.125	-2.753	0.000	0.000	0.000	0.013	0.005	-0.006	0.000
H14	1.454	0.892	-0.609	0.000	0.000	0.000	0.008	-0.001	-0.005	0.000
H15	-0.680	0.429	-2.083	0.000	0.000	0.000	0.010	0.003	0.013	0.000
H16	-2.564	1.124	-0.755	0.000	0.000	0.000	0.003	0.001	0.007	0.000
H17	-2.513	0.545	1.657	0.000	0.000	0.000	0.037	0.260	0.056	0.000
H18	-2.711	3.486	1.177	0.000	0.000	0.000	0.727	-0.109	0.066	0.000
H19	-0.302	3.374	1.178	0.000	0.000	0.000	2.266	1.065	-1.010	0.000
H20	-1.538	2.902	3.195	0.000	0.000	0.000	0.306	0.104	-0.673	0.000
H21	-0.400	0.070	2.870	0.000	0.000	0.000	-0.005	0.002	-0.006	0.000
H22	1.486	-0.626	1.544	0.000	0.000	0.000	0.000	0.009	-0.005	0.000

Sum of the work: 0.260 eV. Energy above the relaxed shape: 0.243 eV

## CO/C=C\C=C/N

atom	x (Å)	y (Å)	z (Å)	dx (Å)	dy (Å)	dz (Å)	Fx (eV/Å)	Fy (eV/Å)	Fz (eV/Å)	work (eV)
C1	1.440	-1.918	-0.670	0.012	0.047	-0.019	-2.773	-1.334	1.456	0.062
O2	0.519	-0.846	-0.144	-0.034	0.059	0.157	2.604	0.561	-2.583	0.230
C3	1.105	0.436	-0.542	-0.002	0.101	-0.080	-1.519	-0.050	2.219	0.090
C4	0.557	1.567	0.025	-0.045	0.121	-0.064	0.079	-2.497	-0.411	0.140
C5	-0.695	1.531	0.900	-0.119	-0.087	-0.028	17.366	11.865	1.775	1.574
C6	-1.682	0.925	0.891	0.065	-0.030	0.025	-14.517	-6.588	0.213	0.370
N7	-2.084	0.036	-0.067	0.033	0.049	-0.020	-5.270	-1.100	0.935	0.123
H8	1.789	-1.726	-1.693	0.019	0.135	-0.011	-0.266	-0.159	0.477	0.016
H9	2.185	-2.003	0.077	-0.105	-0.017	0.060	1.392	0.310	0.201	0.070
H10	0.911	-2.966	-0.507	0.045	-0.080	0.040	0.551	2.310	-0.984	0.100
H11	2.060	0.426	-1.088	0.068	0.059	-0.003	-0.666	-0.219	0.232	0.029
H12	1.203	2.448	-0.072	0.022	0.110	0.042	-0.858	-0.080	0.021	0.013
H13	-0.503	2.385	1.720	0.033	-0.048	0.083	-0.898	-1.944	-1.737	0.040
H14	-2.478	1.318	1.533	0.058	0.064	-0.010	0.062	-0.760	0.105	0.023
H15	-2.963	-0.560	0.234	-0.048	0.000	0.009	2.657	1.691	-0.854	0.068
H16	-1.357	-0.528	-0.319	0.005	0.044	0.094	2.056	-2.005	-1.067	0.089

Sum of the work: 3.038 eV. Energy above the relaxed shape: 2.836 eV

## C/C(=C/OC(F)(F)F)OC(F)(F)F

atom	x (Å)	y (Å)	z (Å)	dx (Å)	dy (Å)	dz (Å)	Fx (eV/Å)	Fy (eV/Å)	Fz (eV/Å)	work (eV)
C1	0.640	-0.240	2.115	-0.090	0.026	-0.008	3.137	-0.402	0.891	0.150
C2	0.133	0.166	0.837	0.037	0.041	0.000	-3.457	-3.610	-3.283	0.138
C3	-0.610	-0.708	0.004	-0.001	-0.015	-0.059	3.110	3.429	3.936	0.143
O4	-1.227	-0.169	-1.051	0.011	0.050	0.015	-1.052	-1.539	-2.215	0.061
C5	-1.649	-1.151	-1.935	0.008	0.015	-0.004	-0.499	0.098	0.032	0.001
F6	-2.218	-0.566	-2.955	0.003	-0.006	-0.003	-0.290	0.502	-0.077	0.002
F7	-0.700	-1.931	-2.403	-0.048	-0.012	-0.029	1.181	0.150	0.030	0.030
F8	-2.518	-2.014	-1.391	0.029	-0.022	-0.015	-0.302	0.559	0.467	0.014
O9	0.107	1.474	0.485	-0.038	-0.007	-0.018	1.913	1.231	-0.008	0.041
C10	1.262	1.915	-0.178	0.037	0.025	0.017	-1.631	-3.766	-0.642	0.083
F11	1.364	1.201	-1.347	-0.026	-0.012	-0.020	0.264	0.731	0.801	0.016
F12	1.019	3.119	-0.449	-0.040	-0.047	0.030	0.664	2.593	-0.354	0.080
F13	2.408	1.691	0.469	0.049	-0.068	-0.035	-0.682	0.670	-0.002	0.039
H14	0.648	-1.317	2.299	0.073	0.007	-0.013	-0.906	0.206	0.030	0.033
H15	0.278	0.380	2.909	-0.012	0.075	-0.033	-0.600	-0.041	0.610	0.008
H16	1.743	-0.070	2.141	-0.056	-0.006	0.031	-0.490	0.252	-0.049	-0.012
H17	-0.746	-1.701	0.326	-0.001	0.034	0.020	-0.361	-1.064	-0.167	0.020

Sum of the work: 0.845 eV. Energy above the relaxed shape: 0.866 eV